Acidities (computed, gas phase, 298.15 K, from a machine-learned potential, ±2 kJ/mol)

O=C1CC(Cc2ccccc2)CN1C1CC1:

| ion formed | atom | deprotonation enthalpy (kJ/mol) |
| --- | --- | --- |
| O=C1[CH-]C(Cc2ccccc2)CN1C1CC1 | C | 1548.9 |

C=Cc1cccc(CCC#N)c1:

| ion formed | atom | deprotonation enthalpy (kJ/mol) |
| --- | --- | --- |
| C=Cc1cccc(C[CH-]C#N)c1 | C | 1543.5 |

O=C1C=CCC(c2ccc(Cl)cc2)C1:

| ion formed | atom | deprotonation enthalpy (kJ/mol) |
| --- | --- | --- |
| O=C1C=CCC(c2ccc(Cl)cc2)[CH-]1 | C | 1506.6 |

CC(C)CNC(=O)C(CN)C(=O)O:

| ion formed | atom | deprotonation enthalpy (kJ/mol) |
| --- | --- | --- |
| CC(C)CNC(=O)C(CN)C(=O)[O-] | O | 1385.5 |
| CC(C)C[N-]C(=O)C(CN)C(=O)O | N | 1415.7 |
| CC(C)CNC(=O)[C-](CN)C(=O)O | C | 1422.7 |